# Conformers, computed (isolated molecules, atoms numbered as in the SMILES, hydrogens last, ±0.1 kcal/mol)

## CS[C@@]1(F)CC[C@H](F)[C@H](C(F)(F)F)CCO1

conformer: shape, relative energy (kcal/mol)
- 1: C1-S2-C3-F4 68°; C7-C9-C10-F11 -60°, 0.00
- 2: C1-S2-C3-F4 67°; C7-C9-C10-F11 171°, 0.47
- 3: C1-S2-C3-F4 -56°; C7-C9-C10-F11 59°, 1.03
- 4: C1-S2-C3-F4 -60°; C7-C9-C10-F11 172°, 1.79

## CS[C@@]1(F)CC[C@@H](F)[C@@]2(O)CSCC[C@@]2([N+](=O)[O-])C1

- 1: C1-S2-C3-F4 -55°; C7-C9-O10-H28 -59°; C14-C15-N16-O17 64°; C7 on C9 equatorial; O10 on C9 axial; N16 on C15 equatorial; C19 on C15 axial; hydrogen bond O10-H···O18 2.04 Å, 0.00
- 2: C1-S2-C3-F4 66°; C7-C9-O10-H28 -57°; C14-C15-N16-O17 55°; C7 on C9 equatorial; O10 on C9 axial; N16 on C15 equatorial; C19 on C15 axial; hydrogen bond O10-H···O18 2.09 Å, 0.59
- 3: C1-S2-C3-F4 65°; C7-C9-O10-H28 54°; C14-C15-N16-O17 31°; C7 on C9 equatorial; O10 on C9 axial; N16 on C15 equatorial; C19 on C15 axial, 1.17
- 4: C1-S2-C3-F4 53°; C7-C9-O10-H28 -76°; C14-C15-N16-O17 42°; hydrogen bond O10-H···O18 1.80 Å, 3.83
- 5: C1-S2-C3-F4 -168°; C7-C9-O10-H28 -56°; C14-C15-N16-O17 49°; C7 on C9 equatorial; O10 on C9 axial; N16 on C15 equatorial; C19 on C15 axial; hydrogen bond O10-H···O18 2.12 Å, 4.10